Reaction energies, computed (gas phase, 298.15 K, ±0.5 kcal/mol)

reaction: type; ΔH (kcal/mol); ΔG (kcal/mol)
- CC#CC=CCBr + chlorine (ClCl) ⇌ ClCC#CC=CCBr + hydrogen chloride (Cl): chlorination of a saturated carbon; -23.2; -22.5
- CC#CC=CCBr + methane (C) ⇌ propyne (C#CC) + CC=CCBr: exchange of groups with methane; 7.8; 7.2
- CC#CC=CCBr + ammonia (N) ⇌ CC#CC=CCN + hydrogen bromide (Br): exchange of bromine for amino; 5.9; 6.4
- CC#CC=CCBr + chlorine (ClCl) ⇌ CC#CC=CC(Cl)Br + hydrogen chloride (Cl): chlorination of a saturated carbon; -25.8; -25.2
- CC#CC=CCBr + hydrogen chloride (Cl) ⇌ CC#CCC(Cl)CBr: addition of hydrogen chloride to the C=C bond; -12.4; -1.4
- CC#CC=CCBr + water (O) ⇌ CC#CC(O)CCBr: addition of water to the C=C bond; -6.5; 4.7
- CC#CC=CCBr + hydrogen bromide (Br) ⇌ CC#CCC(Br)CBr: addition of hydrogen bromide to the C=C bond; -14.6; -3.5
- CC#CC=CCBr + 1,3-butadiene (C=CC=C) ⇌ CC#CC1CC=CCC1CBr: Diels-Alder reaction with 1,3-butadiene; -38.0; -22.9